Bond dissociation enthalpy by substituent (computed, isolated molecules, 298.15 K, from a machine-learned potential, ±0.03 eV):

| substituent | molecule | product | bond dissociation enthalpy (eV) |
| --- | --- | --- | --- |
| trifluoromethyl | CC(=O)OC(NC(=O)c1ccccc1)C(F)(F)F | CC(=O)OC(NC(=O)c1[c]cccc1)C(F)(F)F + [H] | 4.797 |
| cyclopropyl | CC(=O)OC(NC(=O)c1ccccc1)C1CC1 | CC(=O)OC(NC(=O)c1[c]cccc1)C1CC1 + [H] | 4.812 |
| hydroxy | CC(=O)OC(O)NC(=O)c1ccccc1 | CC(=O)OC(O)NC(=O)c1[c]cccc1 + [H] | 4.815 |
| acetamido | CC(=O)NC(NC(=O)c1ccccc1)OC(C)=O | CC(=O)NC(NC(=O)c1[c]cccc1)OC(C)=O + [H] | 4.818 |
| vinyl | C=CC(NC(=O)c1ccccc1)OC(C)=O | C=CC(NC(=O)c1[c]cccc1)OC(C)=O + [H] | 4.821 |
| ethyl | CCC(NC(=O)c1ccccc1)OC(C)=O | CCC(NC(=O)c1[c]cccc1)OC(C)=O + [H] | 4.822 |
| methyl | CC(=O)OC(C)NC(=O)c1ccccc1 | CC(=O)OC(C)NC(=O)c1[c]cccc1 + [H] | 4.823 |
| formyl | CC(=O)OC(C=O)NC(=O)c1ccccc1 | CC(=O)OC(C=O)NC(=O)c1[c]cccc1 + [H] | 4.826 |
| fluoro | CC(=O)OC(F)NC(=O)c1ccccc1 | CC(=O)OC(F)NC(=O)c1[c]cccc1 + [H] | 4.827 |
| methylsulfonyl | CC(=O)OC(NC(=O)c1ccccc1)S(C)(=O)=O | CC(=O)OC(NC(=O)c1[c]cccc1)S(C)(=O)=O + [H] | 4.829 |
| methoxy | COC(NC(=O)c1ccccc1)OC(C)=O | COC(NC(=O)c1[c]cccc1)OC(C)=O + [H] | 4.837 |
| chloro | CC(=O)OC(Cl)NC(=O)c1ccccc1 | CC(=O)OC(Cl)NC(=O)c1[c]cccc1 + [H] | 4.849 |